Conformers of CS[C@@H]1N[C@@H](OC(F)(F)F)[C@H](O)[C@@H]1COc1n[nH]nc1CCO, computed (gas phase, atoms numbered as in the SMILES, hydrogens last, ±0.1 kcal/mol):

conformer: shape | ΔE (kcal/mol)
- 1: C1-S2-C3-N4 -71°; N4-C5-O6-C7 -89°; C5-O6-C7-F8 173°; C5-C11-O12-H31 -60°; C11-C13-C14-O15 -171° | 0.00
- 2: C1-S2-C3-N4 -168°; N4-C5-O6-C7 -91°; C5-O6-C7-F8 53°; C5-C11-O12-H31 -53°; C11-C13-C14-O15 -50°; hydrogen bond N4-H···O23 2.14 Å | 2.51
- 3: C1-S2-C3-N4 -157°; N4-C5-O6-C7 -145°; C5-O6-C7-F8 -57°; C5-C11-O12-H31 -178°; C11-C13-C14-O15 58°; hydrogen bond O23-H···N19 2.15 Å | 3.07
- 4: C1-S2-C3-N4 45°; N4-C5-O6-C7 -152°; C5-O6-C7-F8 -58°; C5-C11-O12-H31 70°; C11-C13-C14-O15 -54°; hydrogen bond O23-H···N19 2.12 Å | 4.27
- 5: C1-S2-C3-N4 -72°; N4-C5-O6-C7 -149°; C5-O6-C7-F8 -179°; C5-C11-O12-H31 -27°; C11-C13-C14-O15 -56°; hydrogen bond O12-H···O23 1.89 Å | 5.12